## Computed enthalpies of homolysis (isolated molecules, 298.15 K, ±2 kJ/mol)

### CCc1ccnc(N(C)C)c1

bond: radicals formed; enthalpy of homolysis (kJ/mol)
C-C: [CH3] (methyl radical) + [CH2]c1ccnc(N(C)C)c1; 331
C-C: [CH2]C (ethyl radical) + CN(C)c1c[c]ccn1; 427
C-N: CCc1c[c]ncc1 + C[N]C; 401
C-N: CCc1ccnc([N]C)c1 + [CH3] (methyl radical); 309
C-H: [CH2]Cc1ccnc(N(C)C)c1 + [H] (hydrogen atom); 425
C-H: C[CH]c1ccnc(N(C)C)c1 + [H] (hydrogen atom); 370
C-H: CCc1[c]cnc(N(C)C)c1 + [H] (hydrogen atom); 479
C-H: CCc1c[c]nc(N(C)C)c1 + [H] (hydrogen atom); 446
C-H: [CH2]N(C)c1cc(CC)ccn1 + [H] (hydrogen atom); 378
C-H: CCc1[c]c(N(C)C)ncc1 + [H] (hydrogen atom); 465

### CCc1ccnc(OC(C)=O)c1

C-C: [CH3] (methyl radical) + [CH2]c1ccnc(OC(C)=O)c1; 331
C-C: [CH2]C (ethyl radical) + CC(=O)Oc1c[c]ccn1; 432
C-O: CCc1c[c]ncc1 + CC([O])=O; 412
C-O: CCc1ccnc([O])c1 + C[C]=O (acetyl radical); 337
C-C: CCc1ccnc(O[C]=O)c1 + [CH3] (methyl radical); 386
C-H: [CH2]Cc1ccnc(OC(C)=O)c1 + [H] (hydrogen atom); 427
C-H: C[CH]c1ccnc(OC(C)=O)c1 + [H] (hydrogen atom); 370
C-H: CCc1[c]cnc(OC(C)=O)c1 + [H] (hydrogen atom); 478
C-H: CCc1c[c]nc(OC(C)=O)c1 + [H] (hydrogen atom); 453
C-H: [CH2]C(=O)Oc1cc(CC)ccn1 + [H] (hydrogen atom); 413
C-H: CCc1[c]c(OC(C)=O)ncc1 + [H] (hydrogen atom); 476

### CCc1ccnc(S)c1

C-C: [CH3] (methyl radical) + [CH2]c1ccnc(S)c1; 330
C-C: [CH2]C (ethyl radical) + Sc1c[c]ccn1; 430
C-S: CCc1c[c]ncc1 + [SH] (sulfanyl radical); 356
C-H: [CH2]Cc1ccnc(S)c1 + [H] (hydrogen atom); 426
C-H: C[CH]c1ccnc(S)c1 + [H] (hydrogen atom); 369
C-H: CCc1[c]cnc(S)c1 + [H] (hydrogen atom); 477
C-H: CCc1c[c]nc(S)c1 + [H] (hydrogen atom); 451
S-H: CCc1ccnc([S])c1 + [H] (hydrogen atom); 360
C-H: CCc1[c]c(S)ncc1 + [H] (hydrogen atom); 475

### CCc1ccnc(SC)c1

C-C: [CH3] (methyl radical) + [CH2]c1ccnc(SC)c1; 331
C-C: [CH2]C (ethyl radical) + CSc1c[c]ccn1; 429
C-S: CCc1c[c]ncc1 + C[S]; 354
C-S: CCc1ccnc([S])c1 + [CH3] (methyl radical); 309
C-H: [CH2]Cc1ccnc(SC)c1 + [H] (hydrogen atom); 426
C-H: C[CH]c1ccnc(SC)c1 + [H] (hydrogen atom); 370
C-H: CCc1[c]cnc(SC)c1 + [H] (hydrogen atom); 477
C-H: CCc1c[c]nc(SC)c1 + [H] (hydrogen atom); 450
C-H: [CH2]Sc1cc(CC)ccn1 + [H] (hydrogen atom); 396
C-H: CCc1[c]c(SC)ncc1 + [H] (hydrogen atom); 475

### CCc1ccnc([N+](=O)[O-])c1

C-C: [CH3] (methyl radical) + [CH2]c1ccnc([N+](=O)[O-])c1; 331
C-C: [CH2]C (ethyl radical) + O=[N+]([O-])c1c[c]ccn1; 435
C-H: [CH2]Cc1ccnc([N+](=O)[O-])c1 + [H] (hydrogen atom); 427
C-H: C[CH]c1ccnc([N+](=O)[O-])c1 + [H] (hydrogen atom); 368
C-H: CCc1[c]cnc([N+](=O)[O-])c1 + [H] (hydrogen atom); 478
C-H: CCc1c[c]nc([N+](=O)[O-])c1 + [H] (hydrogen atom); 455
C-H: CCc1[c]c([N+](=O)[O-])ncc1 + [H] (hydrogen atom); 481
C-N: CCc1c[c]ncc1 + O=[N+][O-]; 279

### CN(C)c1cc(C(=O)O)ccn1

C-N: [CH3] (methyl radical) + C[N]c1cc(C(=O)O)ccn1; 313
C-N: C[N]C + O=C(O)c1c[c]ncc1; 407
C-C: CN(C)c1c[c]ccn1 + O=[C]O; 440
C-O: CN(C)c1cc([C]=O)ccn1 + [OH] (hydroxyl radical); 460
C-H: [CH2]N(C)c1cc(C(=O)O)ccn1 + [H] (hydrogen atom); 380
C-H: CN(C)c1[c]c(C(=O)O)ccn1 + [H] (hydrogen atom); 471
O-H: CN(C)c1cc(C([O])=O)ccn1 + [H] (hydrogen atom); 459
C-H: CN(C)c1cc(C(=O)O)[c]cn1 + [H] (hydrogen atom); 485
C-H: CN(C)c1cc(C(=O)O)c[c]n1 + [H] (hydrogen atom); 448

### CN(C)c1cc(C(C)(C)C)ccn1

C-N: [CH3] (methyl radical) + C[N]c1cc(C(C)(C)C)ccn1; 308
C-N: C[N]C + CC(C)(C)c1c[c]ncc1; 400
C-C: CN(C)c1c[c]ccn1 + C[C](C)C (tert-butyl radical); 411
C-C: C[C](C)c1ccnc(N(C)C)c1 + [CH3] (methyl radical); 321
C-H: [CH2]N(C)c1cc(C(C)(C)C)ccn1 + [H] (hydrogen atom); 378
C-H: CN(C)c1[c]c(C(C)(C)C)ccn1 + [H] (hydrogen atom); 460
C-H: [CH2]C(C)(C)c1ccnc(N(C)C)c1 + [H] (hydrogen atom); 428
C-H: CN(C)c1cc(C(C)(C)C)[c]cn1 + [H] (hydrogen atom); 474
C-H: CN(C)c1cc(C(C)(C)C)c[c]n1 + [H] (hydrogen atom); 447

### CN(C)c1cc(C(F)(F)F)ccn1

C-N: [CH3] (methyl radical) + C[N]c1cc(C(F)(F)F)ccn1; 316
C-N: C[N]C + FC(F)(F)c1c[c]ncc1; 409
C-C: CN(C)c1c[c]ccn1 + F[C](F)F; 457
C-F: CN(C)c1cc([C](F)F)ccn1 + [F] (fluorine atom); 499
C-H: [CH2]N(C)c1cc(C(F)(F)F)ccn1 + [H] (hydrogen atom); 380
C-H: CN(C)c1[c]c(C(F)(F)F)ccn1 + [H] (hydrogen atom); 471
C-H: CN(C)c1cc(C(F)(F)F)[c]cn1 + [H] (hydrogen atom); 486
C-H: CN(C)c1cc(C(F)(F)F)c[c]n1 + [H] (hydrogen atom); 449